## Computed conformers (gas phase, atoms numbered as in the SMILES, hydrogens last, ±0.1 kcal/mol)

### C#C[C@@H](c1cnccn1)N(c1nccnc1C(F)F)C(C)(C)C

conformer: shape | relative energy (kcal/mol)
- 1: C2-C3-C4-C5 41°; C2-C3-N10-C11 -70°; C3-N10-C11-N12 -79°; N15-C16-C17-F18 -68°; C3-N10-C20-C21 -58° | 0.00
- 2: C2-C3-C4-C5 41°; C2-C3-N10-C11 -77°; C3-N10-C11-N12 -80°; N15-C16-C17-F18 -69°; C3-N10-C20-C21 59° | 0.02
- 3: C2-C3-C4-C5 63°; C2-C3-N10-C11 40°; C3-N10-C11-N12 61°; N15-C16-C17-F18 -118°; C3-N10-C20-C21 -159° | 0.09
- 4: C2-C3-C4-C5 54°; C2-C3-N10-C11 -180°; C3-N10-C11-N12 -59°; N15-C16-C17-F18 48°; C3-N10-C20-C21 157° | 1.45
- 5: C2-C3-C4-C5 49°; C2-C3-N10-C11 -177°; C3-N10-C11-N12 -56°; N15-C16-C17-F18 -123°; C3-N10-C20-C21 32° | 2.43

### C#C[C@@H](c1cnnc2ncccc12)[C@@H]1CCCO[C@@]1(F)C(=O)O

- 1: C2-C3-C4-C5 -121°; C2-C3-C14-C15 164°; O18-C19-C21-O22 84°; C19-C21-O23-H37 -8°; C3 on C14 equatorial; F20 on C19 axial; C21 on C19 equatorial | 0.00
- 2: C2-C3-C4-C5 -121°; C2-C3-C14-C15 174°; O18-C19-C21-O22 -99°; C19-C21-O23-H37 -176°; C3 on C14 equatorial; F20 on C19 axial; C21 on C19 equatorial | 1.73
- 3: C2-C3-C4-C5 55°; C2-C3-C14-C15 178°; O18-C19-C21-O22 79°; C19-C21-O23-H37 176°; C3 on C14 equatorial; F20 on C19 axial; C21 on C19 equatorial | 2.71
- 4: C2-C3-C4-C5 50°; C2-C3-C14-C15 -172°; O18-C19-C21-O22 -111°; C19-C21-O23-H37 -179°; C3 on C14 equatorial; F20 on C19 axial; C21 on C19 equatorial | 2.72
- 5: C2-C3-C4-C5 33°; C2-C3-C14-C15 -142°; O18-C19-C21-O22 -155°; C19-C21-O23-H37 -11°; C3 on C14 equatorial; F20 on C19 axial; C21 on C19 equatorial; hydrogen bond O23-H···O18 1.97 Å | 3.02

### C#C[C@@H](c1cnnc2ncccc12)[C@H]1CCCO[C@@]1(F)C(=O)O

- 1: C2-C3-C4-C5 -121°; C2-C3-C14-C15 51°; O18-C19-C21-O22 174°; C19-C21-O23-H37 2°; C3 on C14 axial; F20 on C19 axial; C21 on C19 equatorial; hydrogen bond O23-H···O18 1.94 Å | 0.00
- 2: C2-C3-C4-C5 23°; C2-C3-C14-C15 -59°; O18-C19-C21-O22 177°; C19-C21-O23-H37 2°; hydrogen bond O23-H···O18 1.90 Å | 0.25
- 3: C2-C3-C4-C5 62°; C2-C3-C14-C15 45°; O18-C19-C21-O22 7°; C19-C21-O23-H37 -179°; C3 on C14 axial; F20 on C19 axial; C21 on C19 equatorial | 0.51
- 4: C2-C3-C4-C5 -140°; C2-C3-C14-C15 -68°; O18-C19-C21-O22 170°; C19-C21-O23-H37 3°; C3 on C14 axial; F20 on C19 axial; C21 on C19 equatorial; hydrogen bond O23-H···O18 1.91 Å | 1.23
- 5: C2-C3-C4-C5 52°; C2-C3-C14-C15 51°; O18-C19-C21-O22 173°; C19-C21-O23-H37 -177°; C3 on C14 axial; F20 on C19 axial; C21 on C19 equatorial | 1.76

### C#C[C@@H](c1cnnnc1F)N(CO)c1ccc(N(C)C)s1

- 1: C2-C3-C4-C5 25°; C2-C3-N11-C12 67°; C3-N11-C12-O13 64°; N11-C12-O13-H27 59°; C3-N11-C14-C15 71° | 0.00
- 2: C2-C3-C4-C5 59°; C2-C3-N11-C12 57°; C3-N11-C12-O13 62°; N11-C12-O13-H27 71°; C3-N11-C14-C15 -49° | 0.39
- 3: C2-C3-C4-C5 67°; C2-C3-N11-C12 56°; C3-N11-C12-O13 59°; N11-C12-O13-H27 74°; C3-N11-C14-C15 124° | 0.44
- 4: C2-C3-C4-C5 -119°; C2-C3-N11-C12 57°; C3-N11-C12-O13 61°; N11-C12-O13-H27 77°; C3-N11-C14-C15 115° | 0.83

### C#C[C@@H](c1cnoc1)c1cc2cnncc2nn1

- 1: C2-C3-C4-C5 -176°; C2-C3-C9-C10 -18° | 0.00
- 2: C2-C3-C4-C5 18°; C2-C3-C9-C10 -14° | 0.62
- 3: C2-C3-C4-C5 58°; C2-C3-C9-C10 115° | 2.75
- 4: C2-C3-C4-C5 -123°; C2-C3-C9-C10 112° | 3.18

### C#C[C@@H](c1nnc2onnc2n1)[C@@H](O)c1cnn(C(=O)OC)c1

- 1: C2-C3-C4-N5 63°; C2-C3-C13-O14 61°; C3-C13-O14-H27 -58°; C3-C13-C15-C16 -80°; N17-N18-C19-O20 178° | 0.00
- 2: C2-C3-C4-N5 -120°; C2-C3-C13-O14 62°; C3-C13-O14-H27 -57°; C3-C13-C15-C16 94°; N17-N18-C19-O20 -180° | 0.24
- 3: C2-C3-C4-N5 62°; C2-C3-C13-O14 62°; C3-C13-O14-H27 -58°; C3-C13-C15-C16 88°; N17-N18-C19-O20 0° | 1.20
- 4: C2-C3-C4-N5 69°; C2-C3-C13-O14 65°; C3-C13-O14-H27 -179°; C3-C13-C15-C16 -69°; N17-N18-C19-O20 -179° | 1.55
- 5: C2-C3-C4-N5 68°; C2-C3-C13-O14 66°; C3-C13-O14-H27 -176°; C3-C13-C15-C16 96°; N17-N18-C19-O20 179° | 1.62